Proton affinities of C=CC(C1CCC1)S(C)=O (calculated, gas phase, 298.15 K, machine-learned potential, ±0.5 kcal/mol)

ion formed	atom	proton affinity (kcal/mol)
C=CC(C1CCC1)S(C)=[OH+]	O	217.5